## Isomers (calculated, gas phase, 298.15 K, ±0.9 kJ/mol)

### C6H9ClN4O

| isomer | enthalpy above the lowest of these (kJ/mol) |
| --- | --- |
| NCc1[nH]c(CCl)nc1/C=N/O | 0.0 |
| NCc1[nH]c(CCl)nc1/C=N\O | 6.1 |

### C9H14OS

| isomer | enthalpy above the lowest of these (kJ/mol) |
| --- | --- |
| CS/C(=C\CC(C)=O)C1CC1 | 0.0 |
| CS/C(=C/CC(C)=O)C1CC1 | 6.5 |